Bonds broken and formed, computed (gas phase, 298.15 K, bond dissociation enthalpies in kJ/mol, ±2 kJ/mol)

CC(O)C(O)S + BrBr → OC(S)Br + CC(O)Br
Broken: C-C in CC(O)C(O)S 348.6, Br-Br in BrBr 192.5
Formed: C-Br in OC(S)Br 265.4, C-Br in CC(O)Br 291.9
ΔH = 541.1 - 557.3 = -16.2 kJ/mol

Oc1nc(Cc2ccccc2)c[nH]1 + F → Fc1nc(Cc2ccccc2)c[nH]1 + O
Broken: C-O in Oc1nc(Cc2ccccc2)c[nH]1 498.3, F-H in F 570.3
Formed: C-F in Fc1nc(Cc2ccccc2)c[nH]1 541.0, O-H in O 496.4
ΔH = 1068.6 - 1037.4 = 31.2 kJ/mol